Conformers, calculated (gas phase, atoms numbered as in the SMILES, hydrogens last, from a machine-learned potential, ±0.1 kcal/mol)

C[Si](C)(C)N1CC[C@H]2[C@H](CC[C@H]2NN)C1

conformer,shape,ΔE (kcal/mol)
1,C1-Si2-N5-C6 164°; C11-C12-N13-N14 -168°; C12-N13-N14-H37 -86°; Si2 on N5 equatorial; C12 on C8 equatorial; C10 on C9 axial,0.00
2,C1-Si2-N5-C6 -70°; C11-C12-N13-N14 -172°; C12-N13-N14-H37 82°; Si2 on N5 equatorial; C12 on C8 equatorial; C10 on C9 axial,0.82
3,C1-Si2-N5-C6 -72°; C11-C12-N13-N14 -60°; C12-N13-N14-H37 -85°; Si2 on N5 equatorial; C12 on C8 equatorial; C10 on C9 axial,1.15
4,C1-Si2-N5-C6 -71°; C11-C12-N13-N14 57°; C12-N13-N14-H37 91°; Si2 on N5 equatorial; C12 on C8 equatorial; C10 on C9 axial,3.54

C[Si](C)(C)N1CC[C@H]2[C@H](CC[C@@H]2NN)C1

conformer,shape,ΔE (kcal/mol)
1,C1-Si2-N5-C6 47°; C11-C12-N13-N14 169°; C12-N13-N14-H37 -29°; Si2 on N5 equatorial; C12 on C8 equatorial; C10 on C9 axial,0.00
2,C1-Si2-N5-C6 55°; C11-C12-N13-N14 169°; C12-N13-N14-H37 87°; Si2 on N5 equatorial; C12 on C8 equatorial; C10 on C9 axial,0.04
3,C1-Si2-N5-C6 167°; C11-C12-N13-N14 76°; C12-N13-N14-H37 28°; Si2 on N5 equatorial; C12 on C8 equatorial; C10 on C9 axial,0.43
4,C1-Si2-N5-C6 50°; C11-C12-N13-N14 172°; C12-N13-N14-H37 157°; Si2 on N5 equatorial; C12 on C8 equatorial; C10 on C9 axial,0.77
5,C1-Si2-N5-C6 164°; C11-C12-N13-N14 -180°; C12-N13-N14-H37 31°; Si2 on N5 equatorial; C12 on C8 equatorial; C10 on C9 axial,1.47

C[Si](C)(C)N1CC[C@H]2[C@@H](CC[C@@H]2NN)C1

conformer,shape,ΔE (kcal/mol)
1,C1-Si2-N5-C6 166°; C11-C12-N13-N14 73°; C12-N13-N14-H37 -85°; Si2 on N5 equatorial; C12 on C8 equatorial; C10 on C9 equatorial,0.00
2,C1-Si2-N5-C6 149°; C11-C12-N13-N14 73°; C12-N13-N14-H37 31°; Si2 on N5 equatorial; C12 on C8 equatorial; C10 on C9 equatorial,0.07
3,C1-Si2-N5-C6 166°; C11-C12-N13-N14 -67°; C12-N13-N14-H37 152°; Si2 on N5 equatorial; C12 on C8 equatorial; C10 on C9 equatorial,0.94
4,C1-Si2-N5-C6 171°; C11-C12-N13-N14 70°; C12-N13-N14-H37 -159°; Si2 on N5 equatorial; C12 on C8 equatorial; C10 on C9 equatorial,0.94
5,C1-Si2-N5-C6 170°; C11-C12-N13-N14 63°; C12-N13-N14-H37 158°; Si2 on N5 equatorial; C12 on C8 equatorial; C10 on C9 equatorial,1.03

COc1cc2c(c(C(C)=O)c1)[C@](NC(C)=O)(S(C)(=O)=O)CC2

conformer,shape,ΔE (kcal/mol)
1,C1-O2-C3-C4 -1°; C6-C7-C8-C9 132°; C6-C12-N13-C14 158°; C12-N13-C14-C15 -180°; C6-C12-S17-C18 175°; hydrogen bond N13-H···O10 1.80 Å,0.00
2,C1-O2-C3-C4 -178°; C6-C7-C8-C9 132°; C6-C12-N13-C14 158°; C12-N13-C14-C15 -177°; C6-C12-S17-C18 175°; hydrogen bond N13-H···O10 1.80 Å,0.40
3,C1-O2-C3-C4 -177°; C6-C7-C8-C9 131°; C6-C12-N13-C14 158°; C12-N13-C14-C15 -179°; C6-C12-S17-C18 175°; hydrogen bond N13-H···O10 1.81 Å,0.43
4,C1-O2-C3-C4 178°; C6-C7-C8-C9 -136°; C6-C12-N13-C14 40°; C12-N13-C14-C15 -177°; C6-C12-S17-C18 38°; hydrogen bond N13-H···O19 2.09 Å,5.19

C=C[C@H](O/C=C/[SiH3])C1CCC1

conformer,shape,ΔE (kcal/mol)
1,C1-C2-C3-O4 -135°; C2-C3-O4-C5 77°; C3-O4-C5-C6 -1°; C2-C3-C8-C9 -173°,0.00
2,C1-C2-C3-O4 -126°; C2-C3-O4-C5 69°; C3-O4-C5-C6 178°; C2-C3-C8-C9 -173°,0.76
3,C1-C2-C3-O4 -123°; C2-C3-O4-C5 70°; C3-O4-C5-C6 180°; C2-C3-C8-C9 172°,0.89
4,C1-C2-C3-O4 -141°; C2-C3-O4-C5 74°; C3-O4-C5-C6 0°; C2-C3-C8-C9 -58°,1.07
5,C1-C2-C3-O4 0°; C2-C3-O4-C5 141°; C3-O4-C5-C6 8°; C2-C3-C8-C9 62°,1.48

C=C[C@H](O/C=C\[SiH3])C1CCC1

conformer,shape,ΔE (kcal/mol)
1,C1-C2-C3-O4 -122°; C2-C3-O4-C5 70°; C3-O4-C5-C6 174°; C2-C3-C8-C9 68°,0.00
2,C1-C2-C3-O4 -125°; C2-C3-O4-C5 71°; C3-O4-C5-C6 178°; C2-C3-C8-C9 -172°,0.55
3,C1-C2-C3-O4 -123°; C2-C3-O4-C5 69°; C3-O4-C5-C6 -172°; C2-C3-C8-C9 71°,0.71
4,C1-C2-C3-O4 0°; C2-C3-O4-C5 153°; C3-O4-C5-C6 164°; C2-C3-C8-C9 -63°,0.85
5,C1-C2-C3-O4 -129°; C2-C3-O4-C5 155°; C3-O4-C5-C6 159°; C2-C3-C8-C9 -66°,1.11